Bond dissociation enthalpy by substituent (calculated, isolated molecules, 298.15 K, ±2 kJ/mol)

{"substituent": "allyl", "molecule": "C=CCCC(=O)OC(C=C)CC", "product": "C=CCCC(=O)O[C](C=C)CC + [H]", "bond_dissociation_enthalpy_kj_per_mol": 356}
{"substituent": "methylthio", "molecule": "C=CC(CC)OC(=O)CSC", "product": "C=C[C](CC)OC(=O)CSC + [H]", "bond_dissociation_enthalpy_kj_per_mol": 356}
{"substituent": "isopropyl", "molecule": "C=CC(CC)OC(=O)CC(C)C", "product": "C=C[C](CC)OC(=O)CC(C)C + [H]", "bond_dissociation_enthalpy_kj_per_mol": 356}
{"substituent": "H", "molecule": "C=CC(CC)OC(C)=O", "product": "C=C[C](CC)OC(C)=O + [H]", "bond_dissociation_enthalpy_kj_per_mol": 357}
{"substituent": "cyanomethyl", "molecule": "C=CC(CC)OC(=O)CCC#N", "product": "C=C[C](CC)OC(=O)CCC#N + [H]", "bond_dissociation_enthalpy_kj_per_mol": 359}
{"substituent": "ethyl", "molecule": "C=CC(CC)OC(=O)CCC", "product": "C=C[C](CC)OC(=O)CCC + [H]", "bond_dissociation_enthalpy_kj_per_mol": 360}